## Calculated reaction energies (isolated molecules, 298.15 K, ±2 to 6 kJ/mol)

reaction: type; ΔH (kJ/mol)
O=Cc1ncccn1 + C#N → N#CC(O)c1ncccn1: addition of hydrogen cyanide to the carbonyl group; -68
O=Cc1ncccn1 + CN → CN=Cc1ncccn1 + O: imine formation with methylamine; -28
O=Cc1ncccn1 + OO → O=C(O)c1ncccn1 + O: oxidation of the C(=O)-H group with hydrogen peroxide; -363
O=Cc1ncccn1 + O[N+](=O)[O-] → O=Cc1nccc([N+](=O)[O-])n1 + O: nitration of the aromatic ring with nitric acid; -106
O=Cc1ncccn1 + ClCl → O=Cc1ncc(Cl)cn1 + Cl: chlorination of the aromatic ring; -114
O=Cc1ncccn1 + NO → ON=Cc1ncccn1 + O: oxime formation; -67
O=Cc1ncccn1 + C → C=O + Cc1ncccn1: exchange of groups with methane; 21
O=Cc1ncccn1 + O → OC(O)c1ncccn1: hydration of the carbonyl group; -41
O=C(Nc1cc2c(nn1)CCCCS2)C12CCCCC1NCCC2 + OO → O=C(Nc1cc2c(nn1)CCCCS2=O)C12CCCCC1NCCC2 + O: oxidation of the sulfur atom with hydrogen peroxide; -167
O=C(Nc1cc2c(nn1)CCCCS2)C12CCCCC1NCCC2 + ClCl → O=C(Nc1nnc2c(c1Cl)SCCCC2)C12CCCCC1NCCC2 + Cl: chlorination of the aromatic ring; -62
O=C(Nc1cc2c(nn1)CCCCS2)C12CCCCC1NCCC2 + ClCl → O=C(Nc1cc2c(nn1)CCCCS2)C12CCCCC1NC(Cl)CC2 + Cl: chlorination of a saturated carbon; -109
O=C(Nc1cc2c(nn1)CCCCS2)C12CCCCC1NCCC2 + O[N+](=O)[O-] → O=C(Nc1nnc2c(c1[N+](=O)[O-])SCCCC2)C12CCCCC1NCCC2 + O: nitration of the aromatic ring with nitric acid; -30
O=C(Nc1cc2c(nn1)CCCCS2)C12CCCCC1NCCC2 + O → Nc1cc2c(nn1)CCCCS2 + O=C(O)C12CCCCC1NCCC2: hydrolysis of the C(=O)-N bond; 28
O=C(Nc1cc2c(nn1)CCCCS2)C12CCCCC1NCCC2 + ClCl → O=C(Nc1cc2c(nn1)CC(Cl)CCS2)C12CCCCC1NCCC2 + Cl: chlorination of a saturated carbon; -88
O=C(Nc1cc2c(nn1)CCCCS2)C12CCCCC1NCCC2 + C → CC12CCCCC1NCCC2 + O=CNc1cc2c(nn1)CCCCS2: exchange of groups with methane; 57
CC(=O)n1cnnc1 + C#N → CC(O)(C#N)n1cnnc1: addition of hydrogen cyanide to the carbonyl group; -1
CC(=O)n1cnnc1 + O[N+](=O)[O-] → CC(=O)n1cnnc1[N+](=O)[O-] + O: nitration of the aromatic ring with nitric acid; -64
CC(=O)n1cnnc1 + CN → CN=C(C)n1cnnc1 + O: imine formation with methylamine; 10
CC(=O)n1cnnc1 + [H][H] → CC(O)n1cnnc1: hydrogenation of the C=O bond; -42
CC(=O)n1cnnc1 + NO → CC(=NO)n1cnnc1 + O: oxime formation; -13
CC(=O)n1cnnc1 + C → CC + O=Cn1cnnc1: exchange of groups with methane; 44
CC(=O)n1cnnc1 + O → CC(O)(O)n1cnnc1: hydration of the carbonyl group; -4
CC(=O)n1cnnc1 + ClCl → O=C(CCl)n1cnnc1 + Cl: chlorination of a saturated carbon; -91
C=Cc1cncc(Cl)c1 + Cl → CC(Cl)c1cncc(Cl)c1: addition of hydrogen chloride to the C=C bond; -58
C=Cc1cncc(Cl)c1 + O → CC(O)c1cncc(Cl)c1: addition of water to the C=C bond; -41
C=Cc1cncc(Cl)c1 + Br → CC(Br)c1cncc(Cl)c1: addition of hydrogen bromide to the C=C bond; -67
C=Cc1cncc(Cl)c1 + Br → Clc1cncc(CCBr)c1: addition of hydrogen bromide to the C=C bond; -62
C=Cc1cncc(Cl)c1 + C=CC=C → Clc1cncc(C2CC=CCC2)c1: Diels-Alder reaction with 1,3-butadiene; -159
C=Cc1cncc(Cl)c1 + ClCl → C=Cc1cncc(Cl)c1Cl + Cl: chlorination of the aromatic ring; -111
C=Cc1cncc(Cl)c1 + O → OCCc1cncc(Cl)c1: addition of water to the C=C bond; -30
C=Cc1cncc(Cl)c1 + Cl → ClCCc1cncc(Cl)c1: addition of hydrogen chloride to the C=C bond; -52
NC(=O)COc1cccc(C2CC2)c1 + ClCl → NC(=O)C(Cl)Oc1cccc(C2CC2)c1 + Cl: chlorination of a saturated carbon; -114
NC(=O)COc1cccc(C2CC2)c1 + O → N + O=C(O)COc1cccc(C2CC2)c1: hydrolysis of the C(=O)-N bond; 20
NC(=O)COc1cccc(C2CC2)c1 + O[N+](=O)[O-] → NC(=O)COc1ccc([N+](=O)[O-])c(C2CC2)c1 + O: nitration of the aromatic ring with nitric acid; -116
NC(=O)COc1cccc(C2CC2)c1 + O[N+](=O)[O-] → NC(=O)COc1cccc(C2CC2)c1[N+](=O)[O-] + O: nitration of the aromatic ring with nitric acid; -111
NC(=O)COc1cccc(C2CC2)c1 + C → CC(N)=O + COc1cccc(C2CC2)c1: exchange of groups with methane; 21
NC(=O)COc1cccc(C2CC2)c1 + ClCl → NC(=O)COc1cccc(C2CC2)c1Cl + Cl: chlorination of the aromatic ring; -117
NC(=O)COc1cccc(C2CC2)c1 + C → CCOc1cccc(C2CC2)c1 + NC=O: exchange of groups with methane; 32
NC(=O)COc1cccc(C2CC2)c1 + ClCl → NC(=O)COc1cccc(C2CC2Cl)c1 + Cl: chlorination of a saturated carbon; -117
CC1(F)CCNCC1 + ClCl → CC1(F)CCNCC1Cl + Cl: chlorination of a saturated carbon; -126
CC1(F)CCNCC1 + ClCl → FC1(CCl)CCNCC1 + Cl: chlorination of a saturated carbon; -111